## Computed bonds broken and formed (isolated molecules, 298.15 K, bond dissociation enthalpies in kJ/mol, machine-learned potential, ±2 kJ/mol)

CSc1cc(C#N)on1 + CCl (chloromethane) -> C (methane) + CSc1noc(C#N)c1Cl
Broken: H-C in CSc1cc(C#N)on1 513.9, C-Cl in CCl (chloromethane) 349.7
Formed: H-C in C (methane) 438.0, C-Cl in CSc1noc(C#N)c1Cl 424.5
ΔH = 863.6 - 862.5 = 1.1 kJ/mol

CSc1cc(Cc2ccccc2)on1 + Cl (hydrogen chloride) -> ClCSc1cc(Cc2ccccc2)on1 + [H][H] (hydrogen)
Broken: C-H in CSc1cc(Cc2ccccc2)on1 400.6, Cl-H in Cl (hydrogen chloride) 431.1
Formed: C-Cl in ClCSc1cc(Cc2ccccc2)on1 315.9, H-H in [H][H] (hydrogen) 435.4
ΔH = 831.7 - 751.3 = 80.4 kJ/mol